## Deprotonation enthalpies of CNC12CCNC(C)(N(C)C)CC1CSCC2, computed (isolated molecules, 298.15 K, machine-learned potential, ±3 kJ/mol)

ion formed	atom	deprotonation enthalpy (kJ/mol)
C[N-]C12CCNC(C)(N(C)C)CC1CSCC2	N	1575
CNC12CC[N-]C(C)(N(C)C)CC1CSCC2	N	1582